Geometry, calculated (gas phase, Å, at the energy minimum)

26
C12H11NO2
C 1.39 -1.04 -1.08
H 1.85 -0.09 -1.31
C 0.17 -0.04 2.21
H -2.19 3.02 -0.75
C 0.20 -3.48 -0.48
C 1.11 -3.39 -1.52
C 0.17 0.06 0.83
H -0.28 -4.42 -0.25
C -0.42 2.26 2.36
C -1.66 3.04 -1.70
H -1.67 4.05 -2.11
N -0.44 2.39 1.03
C -0.16 1.33 0.31
H 0.42 -0.99 2.67
O -0.28 2.76 -1.51
C 1.70 -2.17 -1.82
H -0.84 -2.41 1.07
H 2.42 -2.10 -2.63
C -0.13 1.07 3.00
H -2.10 2.35 -2.41
H -0.65 3.15 2.93
C -0.12 -2.35 0.27
H 1.35 -4.27 -2.10
O -0.20 1.40 -1.06
H -0.12 1.01 4.08
C 0.48 -1.12 -0.02
SMILES: COOc1ncccc1-c1ccccc1

23
C7H10NO4P
O 0.32 -0.70 -0.64
H -0.27 3.18 -0.66
H -1.63 -0.56 -3.48
H -0.26 -0.98 -4.54
C -0.59 -0.88 -3.51
H -0.19 -0.94 4.47
O 1.02 1.67 -1.27
C 0.17 -0.76 0.71
C 0.08 -2.03 1.28
H 0.10 -2.91 0.65
P -0.11 0.62 -1.48
O -1.48 1.04 -1.24
H -0.47 -1.83 -2.99
H -0.13 -3.07 3.14
C -0.09 -0.93 3.40
C 0.01 0.28 2.72
H 1.43 3.63 -0.94
H 0.97 2.70 0.52
C 0.76 2.88 -0.53
H -0.01 1.22 3.26
C -0.05 -2.11 2.66
O 0.25 0.11 -2.92
N 0.15 0.37 1.39
SMILES: 2-dimethoxyphosphoryloxypyridine (COP(=O)(OC)Oc1ccccn1)

31
C10H16NO3P
C 1.83 1.76 -1.83
H -1.58 -0.61 0.41
O -0.15 0.46 2.21
H -0.74 -1.07 3.49
H -1.22 0.59 3.93
C -1.65 -0.39 -0.66
P 0.85 -0.36 1.31
C 0.74 1.75 -2.69
H 3.76 -0.27 0.58
C -0.40 1.07 -2.30
C 3.42 -0.67 1.53
H 2.74 2.27 -2.10
H -2.95 1.33 -0.40
C -0.44 0.41 -1.07
N 1.83 1.15 -0.65
C 0.72 0.49 -0.28
C -2.96 0.36 -0.89
H -3.79 -0.21 -0.50
H -0.75 -2.30 -1.16
H -1.27 1.04 -2.95
H 3.21 -1.73 1.45
C -0.43 -0.03 3.53
H 4.16 -0.50 2.30
C -1.65 -1.74 -1.39
H 0.46 0.07 4.15
H -3.14 0.53 -1.96
O 0.60 -1.80 1.22
H 0.78 2.27 -3.64
O 2.23 0.03 1.94
H -1.70 -1.58 -2.47
H -2.52 -2.33 -1.10
SMILES: COP(=O)(OC)c1ncccc1C(C)C

25
C12H11NO
C 0.75 1.62 -4.10
H -0.62 -2.67 1.41
H 1.67 3.35 -3.24
C -0.44 -1.61 1.30
H -1.10 -2.64 4.95
H 0.90 1.91 -5.13
N -0.11 -0.01 -2.55
H -0.24 1.26 3.08
H -1.84 -2.83 3.35
C 1.17 2.42 -3.05
C -0.22 0.61 2.22
C 0.12 0.42 -3.79
H -0.21 -1.75 -0.83
H -0.22 -0.24 -4.58
C -0.94 -2.53 3.89
C -0.21 -1.10 0.03
C 0.02 1.10 0.95
H 0.17 2.17 0.83
H 1.29 2.58 -0.92
C 0.30 0.77 -1.53
C 0.03 0.26 -0.17
O -0.67 -1.16 3.68
H -0.10 -3.15 3.57
C -0.45 -0.76 2.40
C 0.95 1.99 -1.75
SMILES: 2-(4-methoxyphenyl)pyridine (COc1ccc(-c2ccccn2)cc1)

37
C16H19NO
C -0.50 3.13 0.81
C 1.74 -0.84 0.96
H -2.00 -4.61 -1.04
C -0.90 0.42 0.21
C -1.80 -3.58 -0.77
H -3.86 -2.99 -0.69
C -0.59 1.33 -0.79
C 1.35 -1.78 -0.18
C -1.04 0.89 1.52
H 1.28 -1.14 1.91
C -0.38 2.68 -0.50
O -0.31 4.42 1.21
C 1.85 -1.21 -1.51
C -0.00 5.36 0.20
H -0.14 3.36 -1.30
C -2.49 -1.38 -0.24
C -0.17 -2.01 -0.29
N -0.51 -3.26 -0.63
H -3.26 -0.63 -0.10
H 0.10 6.31 0.70
H -0.51 1.00 -1.81
H 1.42 -0.24 -1.72
H 1.87 -3.82 -0.73
H 3.13 -2.93 0.16
H -1.29 0.20 2.31
H 1.48 0.20 0.77
C -0.83 2.23 1.82
H 0.94 5.11 -0.30
H 1.71 -3.57 1.00
H -0.80 5.42 -0.54
H 2.82 -0.88 1.09
C -1.15 -1.01 -0.11
H 2.94 -1.10 -1.47
H 1.61 -1.89 -2.33
C 2.05 -3.12 0.07
C -2.83 -2.68 -0.58
H -0.93 2.59 2.84
SMILES: COc1ccc(-c2cccnc2C(C)(C)C)cc1

28
C13H10F3NO
H 1.93 0.34 -2.23
H 0.34 -0.61 3.04
C 0.17 -0.58 0.91
F -2.62 -0.34 -0.50
C 0.67 1.31 4.60
H -0.19 -2.12 -5.03
C -1.04 -1.21 -2.04
C 0.36 1.56 -0.15
C 1.01 -0.85 -3.77
C 1.08 -0.26 -2.52
C 0.17 0.18 -0.26
H 0.80 2.02 5.41
C 0.34 0.02 2.16
H 1.81 -0.72 -4.49
C 0.52 2.17 1.08
F -2.04 -2.40 -0.25
C 0.51 1.39 2.25
C -2.27 -1.44 -1.17
C 0.04 -0.44 -1.60
N -1.11 -1.80 -3.23
O 0.68 2.07 3.41
H 0.36 2.17 -1.04
H -0.27 0.78 4.73
H 1.49 0.59 4.61
H 0.65 3.24 1.17
H 0.04 -1.65 0.85
F -3.31 -1.83 -1.88
C -0.10 -1.62 -4.07
SMILES: COc1ccc(-c2cccnc2C(F)(F)F)cc1